Tautomeric equilibria (computed, gas phase, 298.15 K, from a machine-learned potential, ±2 kJ/mol)

tautomer A: tautomer B | ΔH (A to B) (kJ/mol) | ΔG (A to B) (kJ/mol)
- C#CC1Cc2nnn(C(F)F)c2CC1[N+](=O)[O-]: C#CC1Cc2nnn(C(F)F)c2CC1=[N+]([O-])O | 51 | 49
- CN(C)c1nc(N)cc(CO)c1C=NO: CN(C)c1nc(N)cc(CO)c1CN=O | 86 | 82
- CN(C)c1nc(N)cc(CO)c1C=NO: CN(C)c1[nH]c(=N)cc(CO)c1CN=O | 155 | 152
- CN(C)c1nc(N)cc(CO)c1C=NO: CN(C)C1=NC(=N)C=C(CO)C1=CNO | 119 | 119
- CN(C)c1nc(N)cc(CO)c1C=NO: CN(C)c1[nH]c(=N)cc(CO)c1C=NO | 70 | 70
- NC(=O)C(N)C(=O)OC[N+](=O)[O-]: N=C(O)C(N)=C(O)OC=[N+]([O-])O | 191 | 190
- NC(=O)C(N)C(=O)OC[N+](=O)[O-]: N=C(C(=O)OC=[N+]([O-])O)C(N)O | 175 | 174
- NC(=O)C(N)C(=O)OC[N+](=O)[O-]: N=C(C(N)=O)C(O)OC[N+](=O)[O-] | 60 | 64
- NC(=O)C(N)C(=O)OC[N+](=O)[O-]: NC(=O)C(N)=C(O)OC[N+](=O)[O-] | 34 | 36
- COC(=O)c1cc(C(C)=O)nc(C)n1: C=C1N=C(C(C)=O)C=C(C(=O)OC)N1 | 79 | 81
- COC(=O)c1cc(C(C)=O)nc(C)n1: C=C(O)c1cc(C(=O)OC)nc(C)n1 | 27 | 30
- COC(=O)c1cc(C(C)=O)nc(C)n1: C=C1N=C(C(=O)OC)C=C(C(C)=O)N1 | 87 | 89
- COC(=O)c1cc(C(C)=O)nc(C)n1: C=C1N=C(C(=C)O)C=C(C(=O)OC)N1 | 105 | 111
- CCCC(=O)OCC: CCC=C(O)OCC | 107 | 106
- CC(C)c1nc(C(=O)O)c[nH]1: CC(C)=C1NC=C(C(=O)O)N1 | 111 | 102
- CC(C)c1nc(C(=O)O)c[nH]1: CC(C)c1ncc(C(=O)O)[nH]1 | -4 | -4
- CC(C)c1nc(C(=O)O)c[nH]1: CC(C)C1=NC(C(=O)O)C=N1 | 84 | 83
- CC(C)c1nc(C(=O)O)c[nH]1: CC(C)=c1ncc(=C(O)O)[nH]1 | 188 | 184